Conformers (calculated, isolated molecules, atoms numbered as in the SMILES, hydrogens last, from a machine-learned potential, ±0.1 kcal/mol)

**CS(=O)(=O)[C@H]1CCC[C@](F)(CO)CC1**

{"conformer": "1", "shape": "C1-S2-C5-C6 -70°; C8-C9-C11-O12 59°; C9-C11-O12-H27 56°", "delta_e_kcal_per_mol": 0.00}
{"conformer": "2", "shape": "C1-S2-C5-C6 57°; C8-C9-C11-O12 60°; C9-C11-O12-H27 56°", "delta_e_kcal_per_mol": 0.25}
{"conformer": "3", "shape": "C1-S2-C5-C6 169°; C8-C9-C11-O12 180°; C9-C11-O12-H27 -63°", "delta_e_kcal_per_mol": 0.76}
{"conformer": "4", "shape": "C1-S2-C5-C6 68°; C8-C9-C11-O12 171°; C9-C11-O12-H27 -58°", "delta_e_kcal_per_mol": 0.82}
{"conformer": "5", "shape": "C1-S2-C5-C6 64°; C8-C9-C11-O12 50°; C9-C11-O12-H27 62°", "delta_e_kcal_per_mol": 2.01}

**CS(=O)(=O)[C@H]1CCC[C@H](N)[C@H]2O[C@@]12N(O)C(=O)O**

{"conformer": "1", "shape": "C1-S2-C5-C6 148°; C8-C9-N10-H30 58°; O12-C13-N14-O15 -131°; C13-N14-O15-H33 119°; C13-N14-C16-O17 -121°; hydrogen bond O15-H···O17 1.90 Å; hydrogen bond O18-H···O4 1.79 Å", "delta_e_kcal_per_mol": 0.00}
{"conformer": "2", "shape": "C1-S2-C5-C6 145°; C8-C9-N10-H30 58°; O12-C13-N14-O15 -132°; C13-N14-O15-H33 123°; C13-N14-C16-O17 -124°; hydrogen bond O15-H···O17 1.89 Å; hydrogen bond O18-H···O3 1.79 Å", "delta_e_kcal_per_mol": 0.46}
{"conformer": "3", "shape": "C1-S2-C5-C6 69°; C8-C9-N10-H30 53°; O12-C13-N14-O15 40°; C13-N14-O15-H33 52°; C13-N14-C16-O17 16°; hydrogen bond O15-H···O4 1.77 Å; hydrogen bond O18-H···O15 1.96 Å", "delta_e_kcal_per_mol": 0.92}
{"conformer": "4", "shape": "C1-S2-C5-C6 67°; C8-C9-N10-H30 -156°; O12-C13-N14-O15 73°; C13-N14-O15-H33 -90°; C13-N14-C16-O17 27°; hydrogen bond O18-H···O15 1.98 Å", "delta_e_kcal_per_mol": 1.61}
{"conformer": "5", "shape": "C1-S2-C5-C6 -82°; C8-C9-N10-H30 -58°; O12-C13-N14-O15 178°; C13-N14-O15-H33 -93°; C13-N14-C16-O17 30°; hydrogen bond O15-H···O3 1.74 Å; hydrogen bond O18-H···O15 1.86 Å", "delta_e_kcal_per_mol": 1.64}

**CS(=O)(=O)[C@H]1CCC[C@H](N)[C@@H]2O[C@]21N(O)C(=O)O**

{"conformer": "1", "shape": "C1-S2-C5-C6 -178°; C8-C9-N10-H30 -13°; O12-C13-N14-O15 -15°; C13-N14-O15-H33 -70°; C13-N14-C16-O17 2°; hydrogen bond O15-H···N10 1.75 Å; hydrogen bond O18-H···O15 1.86 Å", "delta_e_kcal_per_mol": 0.00}
{"conformer": "2", "shape": "C1-S2-C5-C6 -180°; C8-C9-N10-H30 73°; O12-C13-N14-O15 -156°; C13-N14-O15-H33 89°; C13-N14-C16-O17 137°; hydrogen bond O15-H···N10 1.97 Å; hydrogen bond O18-H···O12 1.86 Å", "delta_e_kcal_per_mol": 3.33}
{"conformer": "3", "shape": "C1-S2-C5-C6 66°; C8-C9-N10-H30 -179°; O12-C13-N14-O15 -169°; C13-N14-O15-H33 -141°; C13-N14-C16-O17 140°; hydrogen bond O15-H···O17 1.81 Å; hydrogen bond O18-H···O12 1.79 Å", "delta_e_kcal_per_mol": 4.15}
{"conformer": "4", "shape": "C1-S2-C5-C6 63°; C8-C9-N10-H30 -171°; O12-C13-N14-O15 -137°; C13-N14-O15-H33 78°; C13-N14-C16-O17 -20°; hydrogen bond O15-H···N10 1.73 Å; hydrogen bond O18-H···O15 1.90 Å", "delta_e_kcal_per_mol": 5.01}
{"conformer": "5", "shape": "C1-S2-C5-C6 64°; C8-C9-N10-H30 -169°; O12-C13-N14-O15 -128°; C13-N14-O15-H33 82°; C13-N14-C16-O17 170°; hydrogen bond O15-H···N10 1.80 Å", "delta_e_kcal_per_mol": 5.08}

**CS(=O)(=O)[C@H]1CCC[C@H](N)[C@@H]2O[C@@]21N(O)C(=O)O**

{"conformer": "1", "shape": "C1-S2-C5-C6 136°; C8-C9-N10-H30 177°; O12-C13-N14-O15 -53°; C13-N14-O15-H33 106°; C13-N14-C16-O17 -125°; hydrogen bond O18-H···O3 1.81 Å", "delta_e_kcal_per_mol": 0.00}
{"conformer": "2", "shape": "C1-S2-C5-C6 135°; C8-C9-N10-H30 61°; O12-C13-N14-O15 -54°; C13-N14-O15-H33 110°; C13-N14-C16-O17 -126°; hydrogen bond O15-H···O17 2.09 Å; hydrogen bond O18-H···O4 1.83 Å", "delta_e_kcal_per_mol": 0.09}
{"conformer": "3", "shape": "C1-S2-C5-C6 -84°; C8-C9-N10-H30 -63°; O12-C13-N14-O15 -85°; C13-N14-O15-H33 96°; C13-N14-C16-O17 -30°; hydrogen bond O18-H···O15 1.96 Å", "delta_e_kcal_per_mol": 1.68}
{"conformer": "4", "shape": "C1-S2-C5-C6 159°; C8-C9-N10-H30 55°; O12-C13-N14-O15 93°; C13-N14-O15-H33 -144°; C13-N14-C16-O17 149°; hydrogen bond O15-H···O17 1.94 Å", "delta_e_kcal_per_mol": 2.20}
{"conformer": "5", "shape": "C1-S2-C5-C6 -53°; C8-C9-N10-H30 61°; O12-C13-N14-O15 -40°; C13-N14-O15-H33 -83°; C13-N14-C16-O17 24°; hydrogen bond O15-H···O3 1.80 Å; hydrogen bond O18-H···O15 1.93 Å", "delta_e_kcal_per_mol": 2.26}

**CS(=O)(=O)[C@H]1CCC[C@@H](N)[C@H]2O[C@@]12N(O)C(=O)O**

{"conformer": "1", "shape": "C1-S2-C5-C6 62°; C8-C9-N10-H30 56°; O12-C13-N14-O15 46°; C13-N14-O15-H33 47°; C13-N14-C16-O17 19°; hydrogen bond O15-H···O4 1.80 Å; hydrogen bond O18-H···O15 1.96 Å", "delta_e_kcal_per_mol": 0.00}
{"conformer": "2", "shape": "C1-S2-C5-C6 175°; C8-C9-N10-H30 -50°; O12-C13-N14-O15 78°; C13-N14-O15-H33 -105°; C13-N14-C16-O17 22°; hydrogen bond N10-H···O3 2.02 Å", "delta_e_kcal_per_mol": 1.40}
{"conformer": "3", "shape": "C1-S2-C5-C6 -60°; C8-C9-N10-H30 -65°; O12-C13-N14-O15 -121°; C13-N14-O15-H33 133°; C13-N14-C16-O17 -129°; hydrogen bond O15-H···O17 1.86 Å; hydrogen bond O18-H···O3 1.74 Å", "delta_e_kcal_per_mol": 1.61}
{"conformer": "4", "shape": "C1-S2-C5-C6 63°; C8-C9-N10-H30 56°; O12-C13-N14-O15 38°; C13-N14-O15-H33 58°; C13-N14-C16-O17 10°; hydrogen bond O15-H···O4 1.91 Å", "delta_e_kcal_per_mol": 2.20}
{"conformer": "5", "shape": "C1-S2-C5-C6 25°; C8-C9-N10-H30 -57°; O12-C13-N14-O15 -131°; C13-N14-O15-H33 127°; C13-N14-C16-O17 -124°; hydrogen bond O15-H···O17 1.87 Å; hydrogen bond O18-H···O4 1.78 Å", "delta_e_kcal_per_mol": 3.17}

**CS(=O)(=O)[C@H]1CCC[C@H](/N=C/c2cncc3cnoc23)S1**

{"conformer": "1", "shape": "C1-S2-C5-C6 171°; C8-C9-N10-C11 128°; N10-C11-C12-C13 -1°; S2 on C5 axial; N10 on C9 equatorial", "delta_e_kcal_per_mol": 0.00}
{"conformer": "2", "shape": "C1-S2-C5-C6 171°; C8-C9-N10-C11 130°; N10-C11-C12-C13 -178°; S2 on C5 axial; N10 on C9 equatorial", "delta_e_kcal_per_mol": 0.75}
{"conformer": "3", "shape": "C1-S2-C5-C6 169°; C8-C9-N10-C11 -121°; N10-C11-C12-C13 1°; S2 on C5 axial; N10 on C9 equatorial", "delta_e_kcal_per_mol": 0.76}
{"conformer": "4", "shape": "C1-S2-C5-C6 170°; C8-C9-N10-C11 -122°; N10-C11-C12-C13 180°; S2 on C5 axial; N10 on C9 equatorial", "delta_e_kcal_per_mol": 1.48}
{"conformer": "5", "shape": "C1-S2-C5-C6 52°; C8-C9-N10-C11 129°; N10-C11-C12-C13 -3°; S2 on C5 axial; N10 on C9 equatorial", "delta_e_kcal_per_mol": 2.98}